Bond dissociation enthalpy by substituent (calculated, gas phase, 298.15 K, from a machine-learned potential, ±0.5 kcal/mol):

| substituent | molecule | product | bond dissociation enthalpy (kcal/mol) |
| --- | --- | --- | --- |
| H | O=[N+]([O-])c1ccccn1 (2-nitropyridine) | O=[N+]([O-])c1ccc[c]n1 + [H] | 108.9 |
| amino | Nc1cccnc1[N+](=O)[O-] | Nc1cc[c]nc1[N+](=O)[O-] + [H] | 109.1 |
| aminomethyl | NCc1cccnc1[N+](=O)[O-] | NCc1cc[c]nc1[N+](=O)[O-] + [H] | 109.2 |
| isopropyl | CC(C)c1cccnc1[N+](=O)[O-] | CC(C)c1cc[c]nc1[N+](=O)[O-] + [H] | 109.3 |
| methyl | Cc1cccnc1[N+](=O)[O-] | Cc1cc[c]nc1[N+](=O)[O-] + [H] | 109.4 |
| hydroxymethyl | O=[N+]([O-])c1ncccc1CO | O=[N+]([O-])c1n[c]ccc1CO + [H] | 109.4 |
| tert-butyl | CC(C)(C)c1cccnc1[N+](=O)[O-] | CC(C)(C)c1cc[c]nc1[N+](=O)[O-] + [H] | 109.4 |
| phenyl | O=[N+]([O-])c1ncccc1-c1ccccc1 | O=[N+]([O-])c1n[c]ccc1-c1ccccc1 + [H] | 109.5 |
| hydroxy | O=[N+]([O-])c1ncccc1O | O=[N+]([O-])c1n[c]ccc1O + [H] | 109.5 |
| vinyl | C=Cc1cccnc1[N+](=O)[O-] | C=Cc1cc[c]nc1[N+](=O)[O-] + [H] | 109.5 |
| methoxycarbonyl | COC(=O)c1cccnc1[N+](=O)[O-] | COC(=O)c1cc[c]nc1[N+](=O)[O-] + [H] | 109.5 |
| mercapto | O=[N+]([O-])c1ncccc1S | O=[N+]([O-])c1n[c]ccc1S + [H] | 109.6 |
| acetyl | CC(=O)c1cccnc1[N+](=O)[O-] | CC(=O)c1cc[c]nc1[N+](=O)[O-] + [H] | 109.6 |
| carbamoyl | NC(=O)c1cccnc1[N+](=O)[O-] | NC(=O)c1cc[c]nc1[N+](=O)[O-] + [H] | 109.7 |
| acetoxy | CC(=O)Oc1cccnc1[N+](=O)[O-] | CC(=O)Oc1cc[c]nc1[N+](=O)[O-] + [H] | 109.8 |
| ethynyl | C#Cc1cccnc1[N+](=O)[O-] | C#Cc1cc[c]nc1[N+](=O)[O-] + [H] | 109.8 |
| trifluoromethyl | O=[N+]([O-])c1ncccc1C(F)(F)F | O=[N+]([O-])c1n[c]ccc1C(F)(F)F + [H] | 109.8 |
| cyano | N#Cc1cccnc1[N+](=O)[O-] | N#Cc1cc[c]nc1[N+](=O)[O-] + [H] | 109.8 |
| dimethylamino | CN(C)c1cccnc1[N+](=O)[O-] | CN(C)c1cc[c]nc1[N+](=O)[O-] + [H] | 110.0 |
| methoxy | COc1cccnc1[N+](=O)[O-] | COc1cc[c]nc1[N+](=O)[O-] + [H] | 110.6 |

| substituent | molecule | product | bond dissociation enthalpy (kcal/mol) |
| --- | --- | --- | --- |
| H | CCCCN=[N+]=[N-] | [CH2]CC + [CH2]N=[N+]=[N-] | 81.4 |
| cyclopropyl | [N-]=[N+]=NCCCCC1CC1 | [CH2]N=[N+]=[N-] + [CH2]CCC1CC1 | 81.5 |
| hydroxymethyl | [N-]=[N+]=NCCCCCO | [CH2]N=[N+]=[N-] + [CH2]CCCO | 81.8 |
| ethynyl | C#CCCCCN=[N+]=[N-] | C#CCC[CH2] + [CH2]N=[N+]=[N-] | 81.8 |
| methylthio | CSCCCCN=[N+]=[N-] | [CH2]CCSC + [CH2]N=[N+]=[N-] | 81.9 |
| acetyl | CC(=O)CCCCN=[N+]=[N-] | [CH2]CCC(C)=O + [CH2]N=[N+]=[N-] | 81.9 |
| acetoxy | CC(=O)OCCCCN=[N+]=[N-] | [CH2]CCOC(C)=O + [CH2]N=[N+]=[N-] | 82.1 |

| substituent | molecule | product | bond dissociation enthalpy (kcal/mol) |
| --- | --- | --- | --- |
| methylthio | CSCNC(=O)c1cccc(S(C)(=O)=O)c1 | CSC[N]C(=O)c1cccc(S(C)(=O)=O)c1 + [H] | 106.0 |
| H | CNC(=O)c1cccc(S(C)(=O)=O)c1 | C[N]C(=O)c1cccc(S(C)(=O)=O)c1 + [H] | 106.5 |
| mercapto | CS(=O)(=O)c1cccc(C(=O)NCS)c1 | CS(=O)(=O)c1cccc(C(=O)[N]CS)c1 + [H] | 106.5 |
| methyl | CCNC(=O)c1cccc(S(C)(=O)=O)c1 | CC[N]C(=O)c1cccc(S(C)(=O)=O)c1 + [H] | 106.6 |
| ethyl | CCCNC(=O)c1cccc(S(C)(=O)=O)c1 | CCC[N]C(=O)c1cccc(S(C)(=O)=O)c1 + [H] | 106.7 |
| amino | CS(=O)(=O)c1cccc(C(=O)NCN)c1 | CS(=O)(=O)c1cccc(C(=O)[N]CN)c1 + [H] | 107.2 |
| dimethylamino | CN(C)CNC(=O)c1cccc(S(C)(=O)=O)c1 | CN(C)C[N]C(=O)c1cccc(S(C)(=O)=O)c1 + [H] | 107.3 |
| vinyl | C=CCNC(=O)c1cccc(S(C)(=O)=O)c1 | C=CC[N]C(=O)c1cccc(S(C)(=O)=O)c1 + [H] | 107.4 |
| bromo | CS(=O)(=O)c1cccc(C(=O)NCBr)c1 | CS(=O)(=O)c1cccc(C(=O)[N]CBr)c1 + [H] | 107.6 |
| carbamoyl | CS(=O)(=O)c1cccc(C(=O)NCC(N)=O)c1 | CS(=O)(=O)c1cccc(C(=O)[N]CC(N)=O)c1 + [H] | 107.7 |
| cyano | CS(=O)(=O)c1cccc(C(=O)NCC#N)c1 | CS(=O)(=O)c1cccc(C(=O)[N]CC#N)c1 + [H] | 107.9 |
| hydroxy | CS(=O)(=O)c1cccc(C(=O)NCO)c1 | CS(=O)(=O)c1cccc(C(=O)[N]CO)c1 + [H] | 108.1 |
| trifluoromethyl | CS(=O)(=O)c1cccc(C(=O)NCC(F)(F)F)c1 | CS(=O)(=O)c1cccc(C(=O)[N]CC(F)(F)F)c1 + [H] | 108.2 |
| acetamido | CC(=O)NCNC(=O)c1cccc(S(C)(=O)=O)c1 | CC(=O)NC[N]C(=O)c1cccc(S(C)(=O)=O)c1 + [H] | 108.3 |
| methoxy | COCNC(=O)c1cccc(S(C)(=O)=O)c1 | COC[N]C(=O)c1cccc(S(C)(=O)=O)c1 + [H] | 108.4 |
| acetyl | CC(=O)CNC(=O)c1cccc(S(C)(=O)=O)c1 | CC(=O)C[N]C(=O)c1cccc(S(C)(=O)=O)c1 + [H] | 108.8 |
| fluoro | CS(=O)(=O)c1cccc(C(=O)NCF)c1 | CS(=O)(=O)c1cccc(C(=O)[N]CF)c1 + [H] | 108.9 |
| carboxy | CS(=O)(=O)c1cccc(C(=O)NCC(=O)O)c1 | CS(=O)(=O)c1cccc(C(=O)[N]CC(=O)O)c1 + [H] | 109.9 |
| chloro | CS(=O)(=O)c1cccc(C(=O)NCCl)c1 | CS(=O)(=O)c1cccc(C(=O)[N]CCl)c1 + [H] | 110.0 |
| methoxycarbonyl | COC(=O)CNC(=O)c1cccc(S(C)(=O)=O)c1 | COC(=O)C[N]C(=O)c1cccc(S(C)(=O)=O)c1 + [H] | 110.5 |